**Tautomeric equilibria (calculated, isolated molecules, 298.15 K, ±2 kJ/mol)**

| tautomer A | tautomer B | ΔH (A to B) (kJ/mol) | ΔG (A to B) (kJ/mol) |
| --- | --- | --- | --- |
| Nc1ncnc(Nc2cc[nH]c2)n1 | Nc1nc(=Nc2cc[nH]c2)nc[nH]1 | 113 | 113 |
| Nc1ncnc(Nc2cc[nH]c2)n1 | Nc1ncnc(=Nc2cc[nH]c2)[nH]1 | 76 | 76 |
| Nc1ncnc(Nc2cc[nH]c2)n1 | N=c1[nH]cnc(=Nc2cc[nH]c2)[nH]1 | 94 | 93 |
| Nc1ncnc(Nc2cc[nH]c2)n1 | N=c1nc(Nc2cc[nH]c2)nc[nH]1 | 58 | 59 |